# Effects of one substituent (calculated, isolated molecules, 298.15 K, machine-learned potential, ±1.9 kJ/mol)

## Bond dissociation enthalpy

substituent: molecule | product | bond dissociation enthalpy (kJ/mol)
2-furyl: O=C(O)C(CBr)c1ccco1 | O=[C]O + BrC[CH]c1ccco1 | 306
propynyl: CC#CC(CBr)C(=O)O | CC#C[CH]CBr + O=[C]O | 320
trimethylsilyl: C[Si](C)(C)C(CBr)C(=O)O | C[Si](C)(C)[CH]CBr + O=[C]O | 373
2-oxopropyl: CC(=O)CC(CBr)C(=O)O | CC(=O)C[CH]CBr + O=[C]O | 374
H: O=C(O)CCBr | O=[C]O + [CH2]CBr | 376

methoxy: COCNC(=O)c1cccc(CN)c1 | COCN[C]=O + NCc1c[c]ccc1 | 423
phenyl: NCc1cccc(C(=O)NCc2ccccc2)c1 | NCc1c[c]ccc1 + O=[C]NCc1ccccc1 | 426
methoxycarbonyl: COC(=O)CNC(=O)c1cccc(CN)c1 | COC(=O)CN[C]=O + NCc1c[c]ccc1 | 428
acetamido: CC(=O)NCNC(=O)c1cccc(CN)c1 | CC(=O)NCN[C]=O + NCc1c[c]ccc1 | 431
methylsulfonyl: CS(=O)(=O)CNC(=O)c1cccc(CN)c1 | CS(=O)(=O)CN[C]=O + NCc1c[c]ccc1 | 435

## Deprotonation enthalpy

substituent: molecule | product | deprotonation enthalpy (kJ/mol)
dimethylphosphino: CC(=O)OC(C)P(C)C | [CH2-]C(=O)OC(C)P(C)C | 1533
2-thienyl: CC(=O)OC(C)c1cccs1 | [CH2-]C(=O)OC(C)c1cccs1 | 1538
aminomethyl: CC(=O)OC(C)CN | [CH2-]C(=O)OC(C)CN | 1539
2-furyl: CC(=O)OC(C)c1ccco1 | [CH2-]C(=O)OC(C)c1ccco1 | 1540
cyclopropyl: CC(=O)OC(C)C1CC1 | [CH2-]C(=O)OC(C)C1CC1 | 1554